## Calculated bond dissociation enthalpies of C=C(COC=COC(C)=O)NC(C)=O (gas phase, 298.15 K, ±2 kJ/mol)

bond	radicals formed	bond dissociation enthalpy (kJ/mol)
C-O	[CH2]C(=C)NC(C)=O + CC(=O)OC=C[O]	203
C-O	C=C(COC=C[O])NC(C)=O + C[C]=O (acetyl radical)	280
C-N	C=C([NH])COC=COC(C)=O + C[C]=O (acetyl radical)	350
C-H	C=C([CH]OC=COC(C)=O)NC(C)=O + [H] (hydrogen atom)	368
C-C	C=C(COC=COC(C)=O)N[C]=O + [CH3] (methyl radical)	371
C-C	C=C(COC=CO[C]=O)NC(C)=O + [CH3] (methyl radical)	404
C-H	[CH2]C(=O)NC(=C)COC=COC(C)=O + [H] (hydrogen atom)	408
N-H	C=C(COC=COC(C)=O)[N]C(C)=O + [H] (hydrogen atom)	409
C-C	C=[C]NC(C)=O + [CH2]OC=COC(C)=O	412
C-O	[CH]=COCC(=C)NC(C)=O + CC([O])=O	415
C-H	[CH2]C(=O)OC=COCC(=C)NC(C)=O + [H] (hydrogen atom)	415
C-O	C=C(C[O])NC(C)=O + [CH]=COC(C)=O	418
C-H	C=C(CO[C]=COC(C)=O)NC(C)=O + [H] (hydrogen atom)	455
C-N	C=[C]COC=COC(C)=O + CC([NH])=O	465
C-H	[CH]=C(COC=COC(C)=O)NC(C)=O + [H] (hydrogen atom)	473
C-H	C=C(COC=[C]OC(C)=O)NC(C)=O + [H] (hydrogen atom)	475